Conformers (calculated, gas phase, atoms numbered as in the SMILES, hydrogens last, from a machine-learned potential, ±0.4 kJ/mol):

C=C/C=C(/CCl)C(=O)c1ccc(F)cc1:

conformer: shape, energy above the lowest (kJ/mol)
1: C1-C2-C3-C4 -180°; C3-C4-C5-Cl6 -112°; C3-C4-C7-O8 -124°; C4-C7-C9-C10 -165°, 0.0
2: C1-C2-C3-C4 -178°; C3-C4-C5-Cl6 -4°; C3-C4-C7-O8 -127°; C4-C7-C9-C10 -169°, 6.0
3: C1-C2-C3-C4 -179°; C3-C4-C5-Cl6 118°; C3-C4-C7-O8 -49°; C4-C7-C9-C10 154°, 8.7

C=C/C=C(\CCl)C(=O)c1ccc(F)cc1:

1: C1-C2-C3-C4 178°; C3-C4-C5-Cl6 94°; C3-C4-C7-O8 146°; C4-C7-C9-C10 -33°, 0.0
2: C1-C2-C3-C4 -39°; C3-C4-C5-Cl6 100°; C3-C4-C7-O8 145°; C4-C7-C9-C10 -32°, 9.1
3: C1-C2-C3-C4 -178°; C3-C4-C5-Cl6 -113°; C3-C4-C7-O8 35°; C4-C7-C9-C10 -146°, 13.3